Proton affinities, calculated (gas phase, 298.15 K, from a machine-learned potential, ±0.6 kcal/mol)

**O=C(NCCl)c1ccccc1**

ion formed: atom; proton affinity (kcal/mol)
[OH+]=C(NCCl)c1ccccc1: O; 210.1

**O=C(NCS)c1ccccc1**

[OH+]=C(NCS)c1ccccc1: O; 213.3

**O=C(NCc1ccccc1)c1ccccc1**

[OH+]=C(NCc1ccccc1)c1ccccc1: O; 220.8

**O=C(O)CNC(=O)c1ccccc1**

O=C(O)CNC(=[OH+])c1ccccc1: O; 216.6

**O=CC(F)NC(=O)c1ccccc1**

O=CC(F)NC(=[OH+])c1ccccc1: O; 208.3

**O=CC(NC(=O)c1ccccc1)C(=O)O**

O=CC(NC(=[OH+])c1ccccc1)C(=O)O: O; 212.5

**O=CC(NC(=O)c1ccccc1)[N+](=O)[O-]**

O=CC(NC(=[OH+])c1ccccc1)[N+](=O)[O-]: O; 205.1

**O=CC(O)NC(=O)c1ccccc1**

O=CC(O)NC(=[OH+])c1ccccc1: O; 210.1

**C#CC(c1ccccc1)C1CO1**

C#CC(c1ccccc1)C1C[OH+]1: O; 198.3

**C#CC(c1ccccc1)P(C)C**

C#CC(c1ccccc1)[PH+](C)C: P; 228.8